# Calculated geometry (isolated molecules, Å, at the energy minimum)

36
C13H21NO
O -2.4769 -0.9588 1.5230
H -0.7489 -0.0435 2.1740
C 2.8362 0.4124 0.0922
N 1.2475 -2.6932 1.3384
H -3.9784 0.0415 0.6269
C -1.0662 -0.9751 1.6918
H 2.7039 -0.8597 1.8004
H 1.3570 2.7658 -0.6055
H -1.0095 2.0862 -0.3600
H 0.0303 1.3842 0.8389
H 3.2512 1.2890 0.5963
H -0.8444 -1.7966 2.3648
H -2.5862 -1.0308 -1.0955
H 2.2163 -2.9784 1.4010
C -2.8934 0.0923 0.6816
C -0.7361 -0.0387 -0.6165
C -0.3618 -1.1778 0.3523
C 2.1416 0.8545 -1.1934
C -3.2186 1.8341 -2.3455
C 0.9853 1.8354 -1.0433
H 0.7444 -3.4652 0.9168
C -0.2114 1.3547 -0.2211
C -2.7937 0.9719 -1.6167
H 3.6922 -0.2023 -0.1988
C 2.0066 -0.3875 1.1055
H -3.5970 2.5830 -2.9961
H 2.8945 1.3191 -1.8340
H -2.6130 1.0632 1.1087
H 1.4007 0.2735 1.7211
H 1.8002 -0.0258 -1.7418
C -2.2793 -0.0535 -0.7131
H -0.3560 -0.2847 -1.6120
H -0.8096 -2.0872 -0.0694
H 1.5084 -1.6950 -0.5195
H 0.6281 2.0881 -2.0451
C 1.1358 -1.4953 0.4935
SMILES: C#C[C@@H]1COC[C@H]2[C@@H]1CCCCC[C@H]2N

25
C7H14N2O2
H -2.6716 0.7784 -0.5194
H -1.2650 -0.4841 -2.0053
C 0.1384 -0.4864 1.0412
H 2.7919 -1.0509 -0.8715
H 1.1207 1.1214 -0.9770
C -1.3520 -0.3062 0.7777
H 0.4531 -1.8250 -0.5970
H 2.6075 -1.9760 1.7160
C -1.2706 2.1456 0.1869
H -1.8767 -0.0411 1.6931
O -1.8403 2.4088 1.3839
C 0.8748 -0.8686 -0.2355
C -1.5999 0.7529 -0.3021
H 1.1534 -0.1110 -2.2305
H 0.5759 0.4419 1.4206
H -0.9517 1.2217 -2.3044
H 2.0122 -2.9344 0.5355
N 2.6695 -2.1817 0.7292
N 2.3039 -1.0052 0.0130
H 0.2884 -1.2483 1.8077
C 0.6560 0.1904 -1.3055
H -1.6026 3.3201 1.5959
O -0.6134 2.9660 -0.3988
C -0.8284 0.4213 -1.5768
H -1.7737 -1.2499 0.4231
SMILES: NN[C@H]1CC[C@@H](C(=O)O)CC1